# Calculated bond dissociation enthalpies of CCCc1ccco1 (isolated molecules, 298.15 K, machine-learned potential, ±0.5 kcal/mol)

bond,radicals formed,bond dissociation enthalpy (kcal/mol)
C-C,[CH3] + [CH2]Cc1ccco1,90.4
C-C,[CH2]C + [CH2]c1ccco1,73.8
C-C,[CH2]CC + [c]1ccco1,112.1
C-H,[CH2]CCc1ccco1 + [H],101.3
C-H,C[CH]Cc1ccco1 + [H],99.4
C-H,CC[CH]c1ccco1 + [H],85.2
C-H,CCCc1[c]cco1 + [H],119.8
C-H,CCCc1c[c]co1 + [H],119.7
C-H,CCCc1cc[c]o1 + [H],119.4